## Calculated isomers (gas phase, 298.15 K)

### C11H10F3NO (±3 kJ/mol)

| isomer | ΔH relative to the lowest isomer listed (kJ/mol) |
| --- | --- |
| NC(=O)C/C=C/c1ccc(C(F)(F)F)cc1 | 0.0 |
| NC(=O)/C=C/Cc1ccc(C(F)(F)F)cc1 | 2.7 |
| C[C@@](O)(C#N)Cc1ccc(C(F)(F)F)cc1 | 33.0 |
| NCC(=O)/C=C/c1ccc(C(F)(F)F)cc1 | 70.9 |
| Nc1ccc([C@@H](C=O)/C=C/C(F)(F)F)cc1 | 87.6 |
| Nc1ccc(/C=C/C=C\OC(F)(F)F)cc1 | 97.0 |
| COc1ccc(/C=C/C=N/C(F)(F)F)cc1 | 126.2 |
| C#C[C@@](N)(O)Cc1ccc(C(F)(F)F)cc1 | 177.0 |

### C10H12O2S (±1 kJ/mol)

| isomer | ΔH relative to the lowest isomer listed (kJ/mol) |
| --- | --- |
| C[S@@](=O)/C(=C/c1ccco1)C1CC1 | 0.0 |
| C[S@@](=O)/C(=C\c1ccco1)C1CC1 | 9.7 |

### C10H12FN (±2 kJ/mol)

| isomer | ΔH relative to the lowest isomer listed (kJ/mol) |
| --- | --- |
| F[C@@H]1CC[C@H](c2ccncc2)C1 | 0.0 |
| FC/N=C/CCc1ccccc1 | 46.2 |
| NCC/C=C/c1cccc(F)c1 | 53.7 |
| C=C(C)C[C@@H](F)c1ccncc1 | 61.5 |

### C11H13NO (±2 kJ/mol)

| isomer | ΔH relative to the lowest isomer listed (kJ/mol) |
| --- | --- |
| C=C(C)[C@@H](Cc1ccccc1)N=O | 0.0 |
| C=CC[C@@H](N=O)c1ccc(C)cc1 | 3.1 |
| C=CC[C@@H](Cc1ccccc1)N=O | 9.1 |
| C=CCC[C@@H](N=O)c1ccccc1 | 10.1 |

### C6H7ClO (±0.8 kJ/mol)

| isomer | ΔH relative to the lowest isomer listed (kJ/mol) |
| --- | --- |
| C#C[C@@H](Cl)C[C@H]1CO1 | 0.0 |
| C#C[C@@H](Cl)C[C@@H]1CO1 | 0.4 |

### C10H12Cl2O2 (±1 kJ/mol)

| isomer | ΔH relative to the lowest isomer listed (kJ/mol) |
| --- | --- |
| O[C@@H](CCl)[C@@H](O)Cc1ccc(Cl)cc1 | 0.0 |
| O[C@H](CCl)[C@@H](O)Cc1ccc(Cl)cc1 | 2.5 |